**Computed conformers (gas phase, atoms numbered as in the SMILES, hydrogens last, machine-learned potential, ±0.4 kJ/mol)**

C=CS[C@@H](C=C)S(C)(=O)=O

conformer  shape                                                                     energy above the lowest (kJ/mol)
1          C1-C2-S3-C4 -141°; C2-S3-C4-C5 157°; S3-C4-C5-C6 -3°; S3-C4-S7-C8 -61°    0.0
2          C1-C2-S3-C4 142°; C2-S3-C4-C5 -51°; S3-C4-C5-C6 -126°; S3-C4-S7-C8 51°    2.9
3          C1-C2-S3-C4 -140°; C2-S3-C4-C5 161°; S3-C4-C5-C6 -144°; S3-C4-S7-C8 -64°  4.3
4          C1-C2-S3-C4 -138°; C2-S3-C4-C5 158°; S3-C4-C5-C6 -124°; S3-C4-S7-C8 174°  5.9
5          C1-C2-S3-C4 -141°; C2-S3-C4-C5 153°; S3-C4-C5-C6 145°; S3-C4-S7-C8 -61°   10.0

C=CS[C@@H](C=C)[S@@](C)=O

conformer  shape                                                                     energy above the lowest (kJ/mol)
1          C1-C2-S3-C4 -143°; C2-S3-C4-C5 160°; S3-C4-C5-C6 -147°; S3-C4-S7-C8 -62°  0.0
2          C1-C2-S3-C4 -145°; C2-S3-C4-C5 157°; S3-C4-C5-C6 -2°; S3-C4-S7-C8 -59°    0.7
3          C1-C2-S3-C4 143°; C2-S3-C4-C5 -51°; S3-C4-C5-C6 -117°; S3-C4-S7-C8 174°   1.5
4          C1-C2-S3-C4 146°; C2-S3-C4-C5 -54°; S3-C4-C5-C6 -133°; S3-C4-S7-C8 71°    4.8
5          C1-C2-S3-C4 -152°; C2-S3-C4-C5 -59°; S3-C4-C5-C6 117°; S3-C4-S7-C8 65°    6.0

C=CS[C@@H](C=C)[S@](C)=O

conformer  shape                                                                     energy above the lowest (kJ/mol)
1          C1-C2-S3-C4 141°; C2-S3-C4-C5 -50°; S3-C4-C5-C6 -120°; S3-C4-S7-C8 57°    0.0
2          C1-C2-S3-C4 -173°; C2-S3-C4-C5 167°; S3-C4-C5-C6 -155°; S3-C4-S7-C8 -75°  0.1
3          C1-C2-S3-C4 -142°; C2-S3-C4-C5 162°; S3-C4-C5-C6 -125°; S3-C4-S7-C8 171°  0.2
4          C1-C2-S3-C4 145°; C2-S3-C4-C5 -52°; S3-C4-C5-C6 109°; S3-C4-S7-C8 60°     0.4
5          C1-C2-S3-C4 -152°; C2-S3-C4-C5 -52°; S3-C4-C5-C6 -18°; S3-C4-S7-C8 -74°   2.6

C=CS[C@@H](C=C)c1ccc(Cl)cc1

conformer  shape                                                                    energy above the lowest (kJ/mol)
1          C1-C2-S3-C4 147°; C2-S3-C4-C5 62°; S3-C4-C5-C6 -114°; S3-C4-C7-C8 117°   0.0
2          C1-C2-S3-C4 -147°; C2-S3-C4-C5 171°; S3-C4-C5-C6 125°; S3-C4-C7-C8 133°  1.1
3          C1-C2-S3-C4 -146°; C2-S3-C4-C5 173°; S3-C4-C5-C6 126°; S3-C4-C7-C8 -49°  1.1
4          C1-C2-S3-C4 165°; C2-S3-C4-C5 69°; S3-C4-C5-C6 6°; S3-C4-C7-C8 97°       3.7

C=CS[C@@H](C=C)c1ccc(F)cc1

conformer  shape                                                                      energy above the lowest (kJ/mol)
1          C1-C2-S3-C4 147°; C2-S3-C4-C5 61°; S3-C4-C5-C6 -114°; S3-C4-C7-C8 117°     0.0
2          C1-C2-S3-C4 -149°; C2-S3-C4-C5 172°; S3-C4-C5-C6 125°; S3-C4-C7-C8 -46°    1.3
3          C1-C2-S3-C4 -146°; C2-S3-C4-C5 -174°; S3-C4-C5-C6 -111°; S3-C4-C7-C8 127°  2.0
4          C1-C2-S3-C4 168°; C2-S3-C4-C5 70°; S3-C4-C5-C6 7°; S3-C4-C7-C8 -78°        3.7
5          C1-C2-S3-C4 -147°; C2-S3-C4-C5 -52°; S3-C4-C5-C6 129°; S3-C4-C7-C8 120°    4.2